## Calculated heats of reaction (isolated molecules, 298.15 K, machine-learned potential, ±3 kJ/mol)

| reaction | type | ΔH (kJ/mol) | ΔG (kJ/mol) |
| --- | --- | --- | --- |
| C#CCCC(=NC)C(=C)C + [H][H] = C#CCCC(NC)C(=C)C | hydrogenation of the C=N bond | -78 | -41 |
| C#CCCC(=NC)C(=C)C + [H][H] = C#CCCC(=NC)C(C)C | hydrogenation of the C=C bond | -109 | -74 |
| C#CCCC(=NC)C(=C)C + C=CC=C = C#CCCC(=NC)C1(C)CC=CCC1 | Diels-Alder reaction with 1,3-butadiene | -151 | -85 |
| C#CCCC(=NC)C(=C)C + [H][H] = C=CCCC(=NC)C(=C)C | hydrogenation of the C#C bond to C=C | -167 | -130 |
| C#CCCC(=NC)c1ccc(OC)cc1 + ClCl = C#CCCC(=NCCl)c1ccc(OC)cc1 + Cl | chlorination of a saturated carbon | -123 | -119 |
| C#CCCC(=NC)c1ccc(OC)cc1 + O[N+](=O)[O-] = C#CCCC(=NC)c1ccc(OC)c([N+](=O)[O-])c1 + O | nitration of the aromatic ring with nitric acid | -106 | -98 |
| C#CCCC(=NC)c1ccc(OC)cc1 + C = C#CCCC=NC + COc1ccc(C)cc1 | exchange of groups with methane | 21 | 7 |
| C#CCCC(=NC)c1ccc(OC)cc1 + [H][H] = C#CCCC(NC)c1ccc(OC)cc1 | hydrogenation of the C=N bond | -88 | -49 |